Calculated reaction energies (gas phase, 298.15 K, ±2 kJ/mol):

| reaction | type | reaction enthalpy (kJ/mol) | ΔG (kJ/mol) |
| --- | --- | --- | --- |
| C#CC1CC(SC)OC1=O + chlorine (ClCl) = C#CC1CC(SCCl)OC1=O + hydrogen chloride (Cl) | chlorination of a saturated carbon | -107.8 | -104.2 |
| C#CC1CC(SC)OC1=O + hydrogen peroxide (OO) = C#CC1CC(S(C)=O)OC1=O + water (O) | oxidation of the sulfur atom with hydrogen peroxide | -212.4 | -204.5 |
| C#CC1CC(SC)OC1=O + methane (C) = acetylene (C#C) + CSC1CC(C)C(=O)O1 | exchange of groups with methane | 12.1 | 12.4 |
| C#CC1CC(SC)OC1=O + hydrogen ([H][H]) = C=CC1CC(SC)OC1=O | hydrogenation of the C#C bond to C=C | -179.8 | -142.0 |
| C#CC1CC(SC)OC1=O + chlorine (ClCl) = C#CC1(Cl)CC(SC)OC1=O + hydrogen chloride (Cl) | chlorination of a saturated carbon | -101.2 | -98.4 |
| C=CC=NC1CO1 + water (O) = C=CC=NC(O)CO | opening of the epoxide with water | -100.4 | -55.6 |
| C=CC=NC1CO1 + hydrogen chloride (Cl) = CC(Cl)C=NC1CO1 | addition of hydrogen chloride to the C=C bond | -53.9 | -10.1 |
| C=CC=NC1CO1 + bromine (BrBr) = BrCC(Br)C=NC1CO1 | addition of bromine to the C=C bond | -104.0 | -57.9 |
| C=CC=NC1CO1 + chlorine (ClCl) = C=CC=NC1OC1Cl + hydrogen chloride (Cl) | chlorination of a saturated carbon | -126.0 | -123.7 |
| C=CC=NC1CO1 + methane (C) = ethylene (C=C) + CC=NC1CO1 | exchange of groups with methane | 31.1 | 26.5 |
| C=CC=NC1CO1 + water (O) = OCCC=NC1CO1 | addition of water to the C=C bond | -34.2 | 13.6 |
| C=CC=NC1CO1 + hydrogen ([H][H]) = C=CCNC1CO1 | hydrogenation of the C=N bond | -75.7 | -41.4 |
| C=CC=NC1CO1 + 1,3-butadiene (C=CC=C) = C1=CCC(C=NC2CO2)CC1 | Diels-Alder reaction with 1,3-butadiene | -153.6 | -93.1 |